Enthalpies of homolysis (calculated, gas phase, 298.15 K, some bonds left out, machine-learned potential, ±0.5 kcal/mol)

**FCC1CCC1 (fluoromethylcyclobutane)**

| bond | radicals formed | enthalpy of homolysis (kcal/mol) |
| --- | --- | --- |
| C-F | [F] (fluorine atom) + [CH2]C1CCC1 | 112.2 |
| C-H | FCC1[CH]CC1 + [H] (hydrogen atom) | 100.6 |
| C-H | FCC1C[CH]C1 + [H] (hydrogen atom) | 100.1 |
| C-H | FC[C]1CCC1 + [H] (hydrogen atom) | 99.1 |
| C-H | F[CH]C1CCC1 + [H] (hydrogen atom) | 98.4 |
| C-C | [CH2]F + [CH]1CCC1 | 92.9 |

**CC(N)N=O**

| bond | radicals formed | enthalpy of homolysis (kcal/mol) |
| --- | --- | --- |
| N-H | CC([NH])N=O + [H] (hydrogen atom) | 102.5 |
| C-H | C[C](N)N=O + [H] (hydrogen atom) | 64.8 |
| C-N | C[CH]N=O + [NH2] (amino radical) | 59.9 |
| C-C | [CH3] (methyl radical) + N[CH]N=O | 59.5 |
| C-N | C[CH]N + [N]=O | 37.6 |

**O=[N+]([O-])C1CCCNC1**

| bond | radicals formed | enthalpy of homolysis (kcal/mol) |
| --- | --- | --- |
| C-H | O=[N+]([O-])C1C[CH]CNC1 + [H] (hydrogen atom) | 100.3 |
| C-H | O=[N+]([O-])C1[CH]CCNC1 + [H] (hydrogen atom) | 98.8 |
| N-H | O=[N+]([O-])C1CCC[N]C1 + [H] (hydrogen atom) | 96.7 |
| C-H | O=[N+]([O-])[C]1CCCNC1 + [H] (hydrogen atom) | 95.7 |
| C-H | O=[N+]([O-])C1CC[CH]NC1 + [H] (hydrogen atom) | 93.0 |
| C-H | O=[N+]([O-])C1[CH]NCCC1 + [H] (hydrogen atom) | 90.8 |
| C-N | O=[N+][O-] + [CH]1CCCNC1 | 63.6 |

**CCCNCC(C)(C)C**

| bond | radicals formed | enthalpy of homolysis (kcal/mol) |
| --- | --- | --- |
| C-H | [CH2]C(C)(C)CNCCC + [H] (hydrogen atom) | 102.5 |
| C-H | [CH2]CCNCC(C)(C)C + [H] (hydrogen atom) | 101.3 |
| C-H | C[CH]CNCC(C)(C)C + [H] (hydrogen atom) | 98.9 |
| N-H | CCC[N]CC(C)(C)C + [H] (hydrogen atom) | 92.6 |
| C-H | CCCN[CH]C(C)(C)C + [H] (hydrogen atom) | 92.0 |
| C-H | CC[CH]NCC(C)(C)C + [H] (hydrogen atom) | 91.7 |
| C-C | [CH3] (methyl radical) + [CH2]CNCC(C)(C)C | 89.5 |
| C-C | CCCNC[C](C)C + [CH3] (methyl radical) | 87.6 |
| C-N | CCC[NH] + [CH2]C(C)(C)C | 82.8 |
| C-N | [CH2]CC + CC(C)(C)C[NH] | 81.5 |
| C-C | [CH2]C (ethyl radical) + [CH2]NCC(C)(C)C | 81.1 |
| C-C | [CH2]NCCC + C[C](C)C (tert-butyl radical) | 79.2 |

**COc1cccc(N)n1**

| bond | radicals formed | enthalpy of homolysis (kcal/mol) |
| --- | --- | --- |
| C-H | COc1[c]ccc(N)n1 + [H] (hydrogen atom) | 116.0 |
| C-H | COc1cc[c]c(N)n1 + [H] (hydrogen atom) | 114.7 |
| C-H | COc1c[c]cc(N)n1 + [H] (hydrogen atom) | 112.3 |
| C-N | COc1ccc[c]n1 + [NH2] (amino radical) | 105.2 |
| C-O | C[O] (methoxy radical) + Nc1ccc[c]n1 | 104.2 |
| C-H | [CH2]Oc1cccc(N)n1 + [H] (hydrogen atom) | 98.1 |
| N-H | COc1cccc([NH])n1 + [H] (hydrogen atom) | 92.7 |
| C-O | [CH3] (methyl radical) + Nc1cccc([O])n1 | 69.0 |

**CON1CC1OC(C)=O**

| bond | radicals formed | enthalpy of homolysis (kcal/mol) |
| --- | --- | --- |
| C-H | CON1C[C]1OC(C)=O + [H] (hydrogen atom) | 107.7 |
| C-H | CON1[CH]C1OC(C)=O + [H] (hydrogen atom) | 105.2 |
| C-H | [CH2]ON1CC1OC(C)=O + [H] (hydrogen atom) | 98.6 |
| C-H | [CH2]C(=O)OC1CN1OC + [H] (hydrogen atom) | 98.6 |
| C-C | CON1CC1O[C]=O + [CH3] (methyl radical) | 95.7 |
| C-O | CON1[CH]C1 + CC([O])=O | 95.6 |
| C-O | [CH3] (methyl radical) + CC(=O)OC1CN1[O] | 69.4 |
| N-O | C[O] (methoxy radical) + CC(=O)OC1C[N]1 | 55.9 |